**Reaction enthalpies from bond strengths, computed (gas phase, 298.15 K, bond dissociation enthalpies in kcal/mol, ±0.6 kcal/mol)**

CC(C)(C)COc1cccc([N+](=O)[O-])c1 + S -> O=[N+]([O-])c1cccc(OCS)c1 + CC(C)C
Broken: C-C in CC(C)(C)COc1cccc([N+](=O)[O-])c1 87.4, S-H in S 90.9
Formed: C-S in O=[N+]([O-])c1cccc(OCS)c1 72.7, C-H in CC(C)C 96.8
ΔH = 178.3 - 169.5 = 8.8 kcal/mol